# Reaction enthalpies from bond strengths, computed (gas phase, 298.15 K, bond dissociation enthalpies in kcal/mol, ±0.5 kcal/mol)

C=C(C)C=CC([SiH3])C=O + CCl → C + C=C(C=CC([SiH3])C=O)CCl; broken H-C in C=C(C)C=CC([SiH3])C=O 91.8, C-Cl in CCl 83.6; formed H-C in C 104.7, C-Cl in C=C(C=CC([SiH3])C=O)CCl 73.1; ΔH 175.4 - 177.8 = -2.4 kcal/mol